Enthalpies of homolysis, computed (isolated molecules, 298.15 K, from a machine-learned potential, ±2 kJ/mol)

CSCC(=O)C=CCCO

bond,radicals formed,enthalpy of homolysis (kJ/mol)
C-H,CSCC(=O)[C]=CCCO + [H] (hydrogen atom),457
C-H,CSCC(=O)C=[C]CCO + [H] (hydrogen atom),445
O-H,CSCC(=O)C=CCC[O] + [H] (hydrogen atom),445
C-C,[CH]=CC(=O)CSC + [CH2]CO,429
C-C,CSC[C]=O + [CH]=CCCO,407
C-O,[CH2]CC=CC(=O)CSC + [OH] (hydroxyl radical),399
C-H,[CH2]SCC(=O)C=CCCO + [H] (hydrogen atom),397
C-H,CSCC(=O)C=CC[CH]O + [H] (hydrogen atom),387
C-H,CS[CH]C(=O)C=CCCO + [H] (hydrogen atom),362
C-H,CSCC(=O)C=C[CH]CO + [H] (hydrogen atom),357
C-C,[CH2]SC + O=[C]C=CCCO,320
C-S,[CH3] (methyl radical) + O=C(C=CCCO)C[S],316
C-C,[CH2]C=CC(=O)CSC + [CH2]O,292
C-S,C[S] + [CH2]C(=O)C=CCCO,282

CSCC(=O)C=CCCc1ccccc1

bond,radicals formed,enthalpy of homolysis (kJ/mol)
C-H,CSCC(=O)C=CCCc1[c]cccc1 + [H] (hydrogen atom),473
C-H,CSCC(=O)C=CCCc1cc[c]cc1 + [H] (hydrogen atom),473
C-H,CSCC(=O)C=CCCc1c[c]ccc1 + [H] (hydrogen atom),469
C-H,CSCC(=O)[C]=CCCc1ccccc1 + [H] (hydrogen atom),460
C-H,CSCC(=O)C=[C]CCc1ccccc1 + [H] (hydrogen atom),447
C-C,[CH2]CC=CC(=O)CSC + [c]1ccccc1 (phenyl radical),436
C-C,[CH]=CC(=O)CSC + [CH2]Cc1ccccc1,431
C-C,CSC[C]=O + [CH]=CCCc1ccccc1,412
C-H,[CH2]SCC(=O)C=CCCc1ccccc1 + [H] (hydrogen atom),396
C-H,CSCC(=O)C=CC[CH]c1ccccc1 + [H] (hydrogen atom),370
C-H,CS[CH]C(=O)C=CCCc1ccccc1 + [H] (hydrogen atom),352
C-H,CSCC(=O)C=C[CH]Cc1ccccc1 + [H] (hydrogen atom),350
C-C,[CH2]SC + O=[C]C=CCCc1ccccc1,321
C-S,[CH3] (methyl radical) + O=C(C=CCCc1ccccc1)C[S],315
C-S,C[S] + [CH2]C(=O)C=CCCc1ccccc1,289
C-C,[CH2]C=CC(=O)CSC + [CH2]c1ccccc1 (benzyl radical),254

CSCC(=O)C=CCN

bond,radicals formed,enthalpy of homolysis (kJ/mol)
C-H,CSCC(=O)[C]=CCN + [H] (hydrogen atom),455
C-H,CSCC(=O)C=[C]CN + [H] (hydrogen atom),452
N-H,CSCC(=O)C=CC[NH] + [H] (hydrogen atom),420
C-C,CSC[C]=O + [CH]=CCN,409
C-C,[CH]=CC(=O)CSC + [CH2]N,396
C-H,[CH2]SCC(=O)C=CCN + [H] (hydrogen atom),396
C-H,CS[CH]C(=O)C=CCN + [H] (hydrogen atom),359
C-C,[CH2]SC + NCC=C[C]=O,319
C-S,[CH3] (methyl radical) + NCC=CC(=O)C[S],314
C-H,CSCC(=O)C=C[CH]N + [H] (hydrogen atom),302
C-N,[CH2]C=CC(=O)CSC + [NH2] (amino radical),285
C-S,C[S] + [CH2]C(=O)C=CCN,283

CSCC(=O)C=CCNC(C)=O

bond,radicals formed,enthalpy of homolysis (kJ/mol)
N-H,CSCC(=O)C=CC[N]C(C)=O + [H] (hydrogen atom),453
C-H,CSCC(=O)[C]=CCNC(C)=O + [H] (hydrogen atom),450
C-H,CSCC(=O)C=[C]CNC(C)=O + [H] (hydrogen atom),448
C-H,[CH2]C(=O)NCC=CC(=O)CSC + [H] (hydrogen atom),411
C-C,CSC[C]=O + [CH]=CCNC(C)=O,406
C-N,CSCC(=O)C=CC[NH] + C[C]=O (acetyl radical),401
C-C,[CH]=CC(=O)CSC + [CH2]NC(C)=O,396
C-H,[CH2]SCC(=O)C=CCNC(C)=O + [H] (hydrogen atom),395
C-C,CSCC(=O)C=CCN[C]=O + [CH3] (methyl radical),369
C-H,CS[CH]C(=O)C=CCNC(C)=O + [H] (hydrogen atom),346
C-N,[CH2]C=CC(=O)CSC + CC([NH])=O,323
C-C,[CH2]SC + CC(=O)NCC=C[C]=O,319
C-S,[CH3] (methyl radical) + CC(=O)NCC=CC(=O)C[S],315
C-H,CSCC(=O)C=C[CH]NC(C)=O + [H] (hydrogen atom),296
C-S,C[S] + [CH2]C(=O)C=CCNC(C)=O,282

CSCC(=O)C=CCO

bond,radicals formed,enthalpy of homolysis (kJ/mol)
C-H,CSCC(=O)[C]=CCO + [H] (hydrogen atom),459
C-H,CSCC(=O)C=[C]CO + [H] (hydrogen atom),447
O-H,CSCC(=O)C=CC[O] + [H] (hydrogen atom),442
C-C,[CH]=CC(=O)CSC + [CH2]O,412
C-C,CSC[C]=O + [CH]=CCO,408
C-H,[CH2]SCC(=O)C=CCO + [H] (hydrogen atom),396
C-H,CS[CH]C(=O)C=CCO + [H] (hydrogen atom),356
C-C,[CH2]SC + O=[C]C=CCO,320
C-O,[CH2]C=CC(=O)CSC + [OH] (hydroxyl radical),319
C-S,[CH3] (methyl radical) + O=C(C=CCO)C[S],315
C-S,C[S] + [CH2]C(=O)C=CCO,284
C-H,CSCC(=O)C=C[CH]O + [H] (hydrogen atom),283

CSCC(=O)C=CCS

bond,radicals formed,enthalpy of homolysis (kJ/mol)
C-H,CSCC(=O)[C]=CCS + [H] (hydrogen atom),456
C-H,CSCC(=O)C=[C]CS + [H] (hydrogen atom),452
C-C,CSC[C]=O + [CH]=CCS,408
C-C,[CH]=CC(=O)CSC + [CH2]S,400
C-H,[CH2]SCC(=O)C=CCS + [H] (hydrogen atom),396
S-H,CSCC(=O)C=CC[S] + [H] (hydrogen atom),367
C-H,CS[CH]C(=O)C=CCS + [H] (hydrogen atom),355
C-H,CSCC(=O)C=C[CH]S + [H] (hydrogen atom),329
C-C,[CH2]SC + O=[C]C=CCS,319
C-S,[CH3] (methyl radical) + O=C(C=CCS)C[S],315
C-S,C[S] + [CH2]C(=O)C=CCS,285
C-S,[CH2]C=CC(=O)CSC + [SH] (sulfanyl radical),239